# Calculated bond lengths and angles (gas phase, atoms numbered as in the SMILES, hydrogens last)

## C=C[C@H](OC/C=C/CN)C(F)F

bond: length (Å)
C1=C2: 1.331
C2-C3: 1.504
C3-O4: 1.406
O4-C5: 1.427
C5-C6: 1.494
C6=C7: 1.332
C7-C8: 1.505
C8-N9: 1.452
C3-C10: 1.517
C10-F11: 1.359
C10-F12: 1.355

angle: value (degrees)
C1-C2-C3: 123.5
C2-C3-O4: 112.9
C2-C3-C10: 111.2
O4-C3-C10: 105.5
C3-O4-C5: 113.3
O4-C5-C6: 111.8
C5-C6-C7: 123.5
C6-C7-C8: 125.7
C7-C8-N9: 117.6
C3-C10-F11: 109.7
C3-C10-F12: 109.9
F11-C10-F12: 107.0

## C=C[C@H](OC/C=C\CN)C(F)F

bond: length (Å)
C1=C2: 1.330
C2-C3: 1.499
C3-O4: 1.412
O4-C5: 1.429
C5-C6: 1.497
C6=C7: 1.336
C7-C8: 1.499
C8-N9: 1.469
C3-C10: 1.518
C10-F11: 1.358
C10-F12: 1.362

angle: value (degrees)
C1-C2-C3: 123.9
C2-C3-O4: 110.5
C2-C3-C10: 110.2
O4-C3-C10: 107.8
C3-O4-C5: 114.4
O4-C5-C6: 111.0
C5-C6-C7: 126.0
C6-C7-C8: 126.8
C7-C8-N9: 109.0
C3-C10-F11: 110.2
C3-C10-F12: 110.0
F11-C10-F12: 106.7

## C=C[C@H](OC/C=C/CN)N(C)C

bond: length (Å)
C1=C2: 1.331
C2-C3: 1.500
C3-O4: 1.410
O4-C5: 1.428
C5-C6: 1.496
C6=C7: 1.333
C7-C8: 1.504
C8-N9: 1.453
C3-N10: 1.457
N10-C11: 1.454
N10-C12: 1.449

angle: value (degrees)
C1-C2-C3: 122.9
C2-C3-O4: 106.2
C2-C3-N10: 114.8
O4-C3-N10: 110.1
C3-O4-C5: 113.5
O4-C5-C6: 111.8
C5-C6-C7: 123.3
C6-C7-C8: 125.9
C7-C8-N9: 117.6
C3-N10-C11: 113.5
C3-N10-C12: 112.2
C11-N10-C12: 111.4

## C=C[C@H](OC/C=C\CN)OC(F)(F)F

bond: length (Å)
C1=C2: 1.329
C2-C3: 1.494
C3-O4: 1.368
O4-C5: 1.433
C5-C6: 1.496
C6=C7: 1.336
C7-C8: 1.501
C8-N9: 1.461
C3-O10: 1.466
O10-C11: 1.331
C11-F12: 1.347
C11-F13: 1.342
C11-F14: 1.319

angle: value (degrees)
C1-C2-C3: 123.6
C2-C3-O4: 110.8
C2-C3-O10: 108.0
O4-C3-O10: 108.0
C3-O4-C5: 114.2
O4-C5-C6: 111.0
C5-C6-C7: 126.9
C6-C7-C8: 127.8
C7-C8-N9: 114.3
C3-O10-C11: 116.0
O10-C11-F12: 112.7
O10-C11-F13: 112.9
O10-C11-F14: 109.0
F12-C11-F13: 105.8

## C=C[C@H](OC/C=C\CN)c1ccc(OC)cc1

bond: length (Å)
C1=C2: 1.331
C2-C3: 1.500
C3-O4: 1.419
O4-C5: 1.421
C5-C6: 1.498
C6=C7: 1.335
C7-C8: 1.497
C8-N9: 1.468
C3-C10: 1.515
C10:C11: 1.394
C11:C12: 1.387
C12:C13: 1.394
C13-O14: 1.361
O14-C15: 1.414
C13:C16: 1.395
C16:C17: 1.392
C17:C10: 1.390

angle: value (degrees)
C1-C2-C3: 125.0
C2-C3-O4: 108.2
C2-C3-C10: 110.9
O4-C3-C10: 111.8
C3-O4-C5: 113.2
O4-C5-C6: 111.5
C5-C6-C7: 126.9
C6-C7-C8: 127.5
C7-C8-N9: 109.3
C3-C10-C11: 121.2
C3-C10-C17: 120.1
C11-C10-C17: 118.7
C10-C11-C12: 120.7
C11-C12-C13: 120.0

## C=C[C@H](OC/C=C/CN)c1cccs1

bond: length (Å)
C1=C2: 1.330
C2-C3: 1.501
C3-O4: 1.415
O4-C5: 1.423
C5-C6: 1.496
C6=C7: 1.334
C7-C8: 1.499
C8-N9: 1.464
C3-C10: 1.504
C10:C11: 1.367
C11:C12: 1.423
C12:C13: 1.365
C13:S14: 1.712
S14:C10: 1.720

angle: value (degrees)
C1-C2-C3: 124.7
C2-C3-O4: 108.5
C2-C3-C10: 111.3
O4-C3-C10: 112.0
C3-O4-C5: 113.8
O4-C5-C6: 112.6
C5-C6-C7: 123.7
C6-C7-C8: 124.5
C7-C8-N9: 114.6
C3-C10-C11: 127.8
C3-C10-S14: 121.1
C11-C10-S14: 111.1
C10-C11-C12: 113.0
C11-C12-C13: 112.0